Vibrations (calculated, isolated molecules, harmonic):

CCc1cc(OC[C@@H]2CC[C@@]34CCC[C@@H]3CCC[C@H]4C2)ccn1, C21H31NO:

Vibrational wavenumbers, cm⁻¹: 18, 22, 33, 38, 51, 81, 124, 138, 145, 166, 185, 202, 205, 234, 241, 253, 288, 302, 309, 351, 372, 374, 420, 432, 434, 462, 471, 500, 528, 547, 554, 571, 610, 630, 658, 683, 742, 758, 779, 782, 797, 814, 823, 827, 858, 875, 881, 902, 905, 916, 927, 934, 953, 975, 980, 987, 996, 1002, 1015, 1020, 1030, 1044, 1051, 1068, 1072, 1082, 1089, 1093, 1097, 1108, 1122, 1137, 1144, 1160, 1178, 1187, 1198, 1208, 1210, 1223, 1254, 1262, 1267, 1276, 1282, 1292, 1295, 1305, 1306, 1311, 1315, 1320, 1334, 1337, 1340, 1348, 1352, 1363, 1368, 1370, 1373, 1382, 1393, 1399, 1405, 1407, 1412, 1428, 1469, 1482, 1488, 1489, 1491, 1495, 1497, 1503, 1503, 1507, 1510, 1514, 1519, 1519, 1521, 1616, 1649, 2997, 2999, 3008, 3012, 3014, 3020, 3027, 3031, 3032, 3034, 3037, 3040, 3043, 3045, 3047, 3049, 3057, 3060, 3066, 3075, 3085, 3087, 3089, 3093, 3094, 3102, 3117, 3132, 3165, 3199, 3228
Zero-point energy: 305.8 kcal/mol
Entropy at 298.15 K (vibrations below 60 cm^-1 counted as 60): 624.4 J/(mol K)
Rotational constants (GHz): 0.740, 0.086, 0.084

CCc1cc(OC[C@@H]2CC[C@@]34CCC[C@H]3CCC[C@@H]4C2)ccn1, C21H31NO:

Vibrational wavenumbers, cm⁻¹: 20, 23, 30, 43, 92, 105, 139, 144, 154, 159, 207, 223, 224, 240, 243, 252, 284, 300, 318, 331, 355, 382, 433, 437, 459, 473, 477, 516, 522, 551, 555, 565, 586, 645, 659, 692, 727, 760, 774, 781, 787, 796, 811, 824, 842, 874, 881, 884, 898, 914, 927, 940, 944, 975, 980, 986, 999, 1001, 1013, 1022, 1026, 1037, 1043, 1052, 1063, 1077, 1095, 1102, 1117, 1120, 1136, 1140, 1154, 1170, 1181, 1185, 1197, 1201, 1212, 1217, 1249, 1261, 1264, 1269, 1280, 1284, 1288, 1292, 1296, 1311, 1318, 1321, 1326, 1336, 1340, 1347, 1357, 1360, 1364, 1366, 1374, 1386, 1396, 1407, 1408, 1417, 1437, 1455, 1468, 1486, 1490, 1490, 1494, 1503, 1504, 1506, 1508, 1509, 1515, 1518, 1518, 1520, 1527, 1616, 1649, 2947, 2970, 2996, 3009, 3020, 3022, 3030, 3034, 3036, 3040, 3042, 3043, 3051, 3053, 3055, 3064, 3066, 3076, 3077, 3079, 3089, 3093, 3093, 3095, 3108, 3117, 3119, 3131, 3165, 3198, 3228
Zero-point energy: 306.2 kcal/mol
Entropy at 298.15 K (vibrations below 60 cm^-1 counted as 60): 614.4 J/(mol K)
Rotational constants (GHz): 0.564, 0.105, 0.099